Isomers, computed (isolated molecules, 298.15 K)

**C6H12N2OS2 (±0.9 kJ/mol)**

{"isomer": "NC[C@H]1NC[C@H]2S[C@@H](O)S[C@H]12", "enthalpy_above_the_lowest_of_these_kj_per_mol": 49}
{"isomer": "NC[C@H]1NC[C@H]2S[C@H](O)S[C@H]12", "enthalpy_above_the_lowest_of_these_kj_per_mol": 48}
{"isomer": "NC[C@H]1NC[C@H]2S[C@H](O)S[C@@H]12", "enthalpy_above_the_lowest_of_these_kj_per_mol": 26}
{"isomer": "NC[C@H]1NC[C@H]2S[C@@H](O)S[C@@H]12", "enthalpy_above_the_lowest_of_these_kj_per_mol": 0}

**C16H13F2N5O (±4 kJ/mol)**

{"isomer": "C[C@H](c1cccc2ncc3[nH]ccc3c12)C(F)(F)Nc1cnon1", "enthalpy_above_the_lowest_of_these_kj_per_mol": 221}
{"isomer": "CC(=O)Nc1nc(Cc2cc(C(F)F)nnn2)cc2ccccc12", "enthalpy_above_the_lowest_of_these_kj_per_mol": 158}
{"isomer": "O=C(Nc1ccc2c3c(c(C(F)F)cc2c1)CCN3)n1cncn1", "enthalpy_above_the_lowest_of_these_kj_per_mol": 0}

**C16H25NO (±1.2 kJ/mol)**

{"isomer": "C[C@H](c1cccc(CCO)c1)[C@@H]1CCCCNC1", "enthalpy_above_the_lowest_of_these_kj_per_mol": 6}
{"isomer": "C[C@H](c1cccc(CCO)c1)[C@H]1CCCCNC1", "enthalpy_above_the_lowest_of_these_kj_per_mol": 0}

**C6H10Br2 (±0.8 kJ/mol)**

{"isomer": "Br[C@H]1CCC[C@@H](Br)C1", "enthalpy_above_the_lowest_of_these_kj_per_mol": 1}
{"isomer": "Br[C@H]1CCC[C@H](Br)C1", "enthalpy_above_the_lowest_of_these_kj_per_mol": 0}

**C9H8Cl2 (±2 kJ/mol)**

{"isomer": "ClC/C=C/c1cccc(Cl)c1", "enthalpy_above_the_lowest_of_these_kj_per_mol": 0}
{"isomer": "ClC/C=C/c1ccc(Cl)cc1", "enthalpy_above_the_lowest_of_these_kj_per_mol": 0}

**C7H6N4O3 (±1 kJ/mol)**

{"isomer": "CC(=O)O/N=C\\c1ncnc(C=O)n1", "enthalpy_above_the_lowest_of_these_kj_per_mol": 14}
{"isomer": "CC(=O)O/N=C/c1ncnc(C=O)n1", "enthalpy_above_the_lowest_of_these_kj_per_mol": 0}

**C16H23NO2 (±1.2 kJ/mol)**

{"isomer": "COc1ncccc1CC[C@H]1CC[C@@H]2CC[C@H]2OC1", "enthalpy_above_the_lowest_of_these_kj_per_mol": 15}
{"isomer": "COc1ncccc1CC[C@H]1CC[C@H]2CC[C@@H]2OC1", "enthalpy_above_the_lowest_of_these_kj_per_mol": 13}
{"isomer": "COc1ncccc1CC[C@H]1CC[C@H]2CC[C@H]2OC1", "enthalpy_above_the_lowest_of_these_kj_per_mol": 9}
{"isomer": "COc1ncccc1CC[C@H]1CC[C@@H]2CC[C@@H]2OC1", "enthalpy_above_the_lowest_of_these_kj_per_mol": 0}

**C10H10BrN (±2 kJ/mol)**

{"isomer": "C#CC[C@H](Br)Cc1ccncc1", "enthalpy_above_the_lowest_of_these_kj_per_mol": 146}
{"isomer": "N#C[C@H](Br)CCc1ccccc1", "enthalpy_above_the_lowest_of_these_kj_per_mol": 0}